Computed geometry and vibrations (gas phase, Å, at the energy minimum)

**CC(=O)O[C@@H](C)O[N+](=O)[O-], C4H7NO5**

Frequencies (harmonic, cm-1): 34, 54, 68, 90, 142, 193, 224, 263, 316, 372, 458, 508, 594, 605, 667, 710, 771, 854, 887, 956, 971, 1031, 1073, 1130, 1138, 1188, 1276, 1322, 1384, 1398, 1417, 1430, 1480, 1487, 1497, 1498, 1723, 1811, 3064, 3068, 3144, 3144, 3156, 3162, 3186
Zero-point energy: 329 kJ/mol
Entropy at 298.15 K (vibrations below 60 cm^-1 counted as 60): 429.4 J/(mol K)
Rotational constants (GHz): 2.145, 0.914, 0.752

17
CC(=O)O[C@@H](C)O[N+](=O)[O-] C4H7NO5
C 1.001 0.436 -2.464
H -1.401 1.117 2.420
H 0.080 0.735 -2.958
O -0.764 -3.342 1.368
O 1.605 1.319 -0.304
H 1.153 -0.624 -2.660
C -1.264 1.137 1.342
C 0.876 0.653 -0.989
C -0.349 0.024 0.915
O -0.202 -0.008 -0.499
N -0.164 -2.327 1.179
H 0.632 0.078 1.375
H -2.229 1.034 0.851
O -1.004 -1.181 1.267
H 1.838 1.010 -2.843
H -0.810 2.083 1.058
O 1.001 -2.146 0.942

**C/C(=C/CC(=O)O)C(F)(F)F, C6H7F3O2**

Frequencies (harmonic, cm-1): 20, 34, 56, 106, 177, 209, 224, 284, 305, 318, 440, 484, 491, 516, 590, 610, 632, 651, 662, 786, 842, 904, 972, 1022, 1077, 1116, 1146, 1165, 1171, 1210, 1241, 1270, 1326, 1403, 1427, 1436, 1451, 1489, 1504, 1735, 1821, 3047, 3048, 3114, 3125, 3145, 3182, 3773
Zero-point energy: 339 kJ/mol
Entropy at 298.15 K (vibrations below 60 cm^-1 counted as 60): 440.5 J/(mol K)
Rotational constants (GHz): 2.053, 0.585, 0.503

18
C/C(=C/CC(=O)O)C(F)(F)F C6H7F3O2
O -0.347 -1.634 3.220
F -0.725 2.321 0.283
C 0.315 -0.569 1.229
O -0.887 -2.668 1.308
C -0.166 0.477 -2.511
H -0.097 -1.504 -0.708
H -0.356 -0.550 -2.809
F 1.393 1.948 0.355
C 0.091 0.538 -1.036
H -1.030 1.084 -2.781
C 0.321 1.906 -0.451
H -0.008 0.342 1.729
C 0.090 -0.541 -0.250
F 0.514 2.824 -1.402
H 1.379 -0.674 1.458
H 0.684 0.857 -3.076
H -0.790 -2.419 3.566
C -0.379 -1.739 1.877

**COCC(=O)C[C@@H](O)c1ccccc1, C11H14O3**

Frequencies (harmonic, cm-1): 21, 31, 49, 62, 87, 105, 141, 220, 230, 246, 266, 318, 390, 409, 451, 478, 497, 538, 543, 594, 627, 652, 711, 763, 807, 844, 862, 882, 935, 960, 991, 1007, 1018, 1025, 1049, 1076, 1095, 1128, 1144, 1172, 1187, 1194, 1196, 1207, 1232, 1242, 1246, 1269, 1334, 1349, 1359, 1386, 1401, 1427, 1450, 1475, 1486, 1494, 1502, 1518, 1535, 1634, 1657, 1760, 2990, 3004, 3008, 3030, 3047, 3063, 3092, 3151, 3163, 3182, 3192, 3205, 3217, 3789
Zero-point energy: 611 kJ/mol
Entropy at 298.15 K (vibrations below 60 cm^-1 counted as 60): 499.5 J/(mol K)
Rotational constants (GHz): 1.214, 0.329, 0.285

28
COCC(=O)C[C@@H](O)c1ccccc1 C11H14O3
H -5.006 -0.787 0.515
C -2.904 -0.972 -1.013
H -4.575 0.835 1.101
C -4.491 0.146 0.267
C 1.932 0.057 0.141
H 4.203 2.173 2.460
H 3.944 2.783 0.076
H 0.762 -1.115 -2.591
C 1.005 -0.750 -0.730
C 2.089 -0.287 1.483
C 2.901 0.471 2.317
H 3.018 0.191 3.354
H -3.344 -0.598 -1.945
H 2.498 1.421 -1.404
O 1.327 -0.520 -2.088
O -1.078 -1.974 -2.106
C -1.423 -1.175 -1.257
C 2.606 1.167 -0.360
H -4.963 0.585 -0.616
H 1.580 -1.158 1.875
H -0.694 -0.482 0.608
O -3.115 -0.079 0.047
C 3.569 1.583 1.814
H 1.137 -1.811 -0.492
C -0.446 -0.368 -0.449
H -3.348 -1.953 -0.809
C 3.421 1.925 0.475
H -0.605 0.690 -0.676